A relaxed molecule: calculated positions (Å); atoms in no particular order

| atom | x (Å) | y (Å) | z (Å) |
| --- | --- | --- | --- |
| H1 | 0.64 | -0.17 | -2.43 |
| H2 | 0.33 | -2.05 | 1.43 |
| N3 | -1.95 | -2.17 | -1.21 |
| C4 | 0.76 | -0.02 | -1.36 |
| C5 | 0.58 | -1.13 | 0.90 |
| H6 | 0.12 | 2.04 | -1.38 |
| C7 | 0.46 | -1.33 | -0.61 |
| H8 | 1.03 | 1.61 | 0.86 |
| H9 | 1.62 | -0.89 | 1.12 |
| O10 | -0.80 | 2.39 | 1.10 |
| H11 | 1.81 | 0.23 | -1.17 |
| H12 | -0.19 | 0.18 | 2.45 |
| C13 | 0.00 | 1.31 | 0.64 |
| H14 | -1.36 | -0.24 | 1.21 |
| H15 | -1.71 | 2.17 | 0.92 |
| H16 | 1.17 | -2.10 | -0.93 |
| C17 | -0.31 | 0.02 | 1.38 |
| C18 | -0.88 | -1.82 | -0.96 |
| C19 | -0.13 | 1.11 | -0.87 |
| H20 | -1.18 | 0.88 | -1.10 |

Bonds of each atom but hydrogen, with their lengths:
N3: C18 1.15
C4: H1 1.09, C7 1.54, H11 1.10, C19 1.52
C5: H2 1.09, C7 1.53, H9 1.09, C17 1.53
C7: C4 1.54, C5 1.53, H16 1.10, C18 1.47
O10: C13 1.42, H15 0.95
C13: H8 1.10, O10 1.42, C17 1.52, C19 1.53
C17: C5 1.53, H12 1.09, C13 1.52, H14 1.09
C18: N3 1.15, C7 1.47
C19: C4 1.52, H6 1.09, C13 1.53, H20 1.10

Triple bond: N3#C18

C13 [C@H]: H8, O10, C19 anticlockwise seen from C17

SMILES: N#C[C@@H]1CC[C@H](O)CC1

Atoms in the order of the SMILES: N3, C18, C7, C5, C17, C13, O10, C19, C4